## Conformers (calculated, gas phase, atoms numbered as in the SMILES, hydrogens last, machine-learned potential, ±0.1 kcal/mol)

### C=C(C)CC(=O)NCC1CCC1

conformer: shape, energy above the lowest (kcal/mol)
1: C1-C2-C4-C5 110°; C2-C4-C5-O6 143°; C4-C5-N7-C8 -180°; C5-N7-C8-C9 -97°; N7-C8-C9-C10 56°, 0.00
2: C1-C2-C4-C5 111°; C2-C4-C5-O6 139°; C4-C5-N7-C8 178°; C5-N7-C8-C9 -97°; N7-C8-C9-C10 170°, 0.21
3: C1-C2-C4-C5 -106°; C2-C4-C5-O6 -150°; C4-C5-N7-C8 174°; C5-N7-C8-C9 -97°; N7-C8-C9-C10 169°, 0.50
4: C1-C2-C4-C5 109°; C2-C4-C5-O6 142°; C4-C5-N7-C8 -177°; C5-N7-C8-C9 95°; N7-C8-C9-C10 -67°, 0.52

### CN(C)c1cnc(CO)cn1

1: C1-N2-C4-C5 164°; N6-C7-C8-O9 -14°; C7-C8-O9-H21 15°; hydrogen bond O9-H···N6 2.03 Å, 0.00
2: C1-N2-C4-C5 165°; N6-C7-C8-O9 33°; C7-C8-O9-H21 -33°; hydrogen bond O9-H···N6 2.16 Å, 0.05
3: C1-N2-C4-C5 -17°; N6-C7-C8-O9 178°; C7-C8-O9-H21 179°, 1.76

### c1cc2c(cn1)C[C@@H]1CCC[C@H]21

1: differs in other angles, 0.00
2: differs in other angles, 0.08

### CC(C)(C)[C@@H]1C[C@@H]1/C=C/OC(F)(F)F

1: C1-C2-C5-C6 28°; C6-C7-C8-C9 157°; C8-C9-O10-C11 -167°; C9-O10-C11-F12 59°, 0.00
2: C1-C2-C5-C6 29°; C6-C7-C8-C9 32°; C8-C9-O10-C11 159°; C9-O10-C11-F12 61°, 0.02
3: C1-C2-C5-C6 -92°; C6-C7-C8-C9 33°; C8-C9-O10-C11 -173°; C9-O10-C11-F12 -60°, 0.09
4: C1-C2-C5-C6 -90°; C6-C7-C8-C9 158°; C8-C9-O10-C11 -3°; C9-O10-C11-F12 -59°, 0.90
5: C1-C2-C5-C6 149°; C6-C7-C8-C9 34°; C8-C9-O10-C11 3°; C9-O10-C11-F12 59°, 1.13

### CC(C)(C)[C@@H]1C[C@@H]1/C=C\OC(F)(F)F

1: C1-C2-C5-C6 27°; C6-C7-C8-C9 174°; C8-C9-O10-C11 159°; C9-O10-C11-F12 61°, 0.00
2: C1-C2-C5-C6 148°; C6-C7-C8-C9 46°; C8-C9-O10-C11 -178°; C9-O10-C11-F12 180°, 1.47
3: C1-C2-C5-C6 149°; C6-C7-C8-C9 42°; C8-C9-O10-C11 -153°; C9-O10-C11-F12 60°, 1.51

### CC(C)(C)[C@@H]1C[C@H]1/C=C/OC(F)(F)F

1: C1-C2-C5-C6 158°; C6-C7-C8-C9 -24°; C8-C9-O10-C11 -175°; C9-O10-C11-F12 60°, 0.00
2: C1-C2-C5-C6 36°; C6-C7-C8-C9 99°; C8-C9-O10-C11 161°; C9-O10-C11-F12 -180°, 0.04
3: C1-C2-C5-C6 161°; C6-C7-C8-C9 102°; C8-C9-O10-C11 174°; C9-O10-C11-F12 -59°, 0.05
4: C1-C2-C5-C6 -79°; C6-C7-C8-C9 102°; C8-C9-O10-C11 0°; C9-O10-C11-F12 61°, 1.38